Distorted molecules, calculated positions (Å) and forces (eV/Å, ±0.009). Atoms in the order of the SMILES, hydrogens last

C/N=C(/CCO)c1ccc(C(F)(F)F)cc1

Energy above the relaxed shape: 3.158 eV

atom,x (Å),y (Å),z (Å),Fx (eV/Å),Fy (eV/Å),Fz (eV/Å)
C1,-1.954,-0.395,-1.847,-2.871,1.171,-1.019
N2,-2.224,0.209,-0.600,-3.257,-0.291,-1.944
C3,-1.364,0.314,0.252,4.954,1.111,2.266
C4,-1.638,0.987,1.560,-1.335,-0.222,1.000
C5,-3.169,1.262,1.829,3.520,0.201,-0.351
O6,-3.663,2.134,0.903,-0.996,0.513,-1.987
C7,0.171,-0.014,-0.005,-5.803,-4.463,6.664
C8,0.901,0.552,-0.883,-5.086,7.761,-4.970
C9,2.103,0.279,-1.127,11.558,-2.229,-1.963
C10,2.748,-0.757,-0.332,0.554,1.694,-2.718
C11,4.264,-1.215,-0.643,-4.971,4.915,1.290
F12,4.255,-1.994,-1.646,0.980,-2.379,-1.467
F13,4.735,-1.643,0.470,1.644,-2.097,1.266
F14,4.969,-0.121,-0.963,0.515,0.102,-0.397
C15,1.965,-1.365,0.617,4.417,-1.856,-0.291
C16,0.713,-1.056,0.835,-4.108,2.154,-0.092
H17,-1.125,-0.940,-1.932,3.890,-1.740,0.024
H18,-2.705,-1.115,-2.094,-1.034,-0.228,0.039
H19,-1.988,0.328,-2.648,0.041,0.387,-0.164
H20,-1.084,1.885,1.645,0.595,1.193,-0.364
H21,-1.248,0.427,2.401,0.107,-0.637,0.108
H22,-3.517,0.292,1.815,-1.820,-2.106,-0.315
H23,-3.303,1.631,2.825,-0.077,0.561,0.417
H24,-3.560,1.734,-0.007,-0.028,0.295,1.621
H25,0.464,1.479,-1.505,0.578,-2.171,1.352
H26,2.816,0.863,-1.914,-2.078,-1.452,1.933
H27,2.470,-2.146,1.135,0.030,-0.568,0.771
H28,0.152,-1.539,1.651,0.083,0.379,-0.709

CC(=O)CCC(=O)C[C@@H](O)CO

Energy above the relaxed shape: 4.592 eV

atom,x (Å),y (Å),z (Å),Fx (eV/Å),Fy (eV/Å),Fz (eV/Å)
C1,3.784,0.942,1.339,1.479,3.964,4.185
C2,2.650,0.323,0.769,-1.444,1.495,-3.362
O3,1.894,-0.339,1.383,-1.631,-1.545,0.587
C4,2.382,0.751,-0.949,-0.972,-7.727,5.725
C5,1.281,-0.116,-1.295,-5.373,0.407,-2.318
C6,-0.105,0.406,-0.632,-0.150,2.118,1.596
O7,-0.318,1.630,-0.293,1.162,-4.299,-1.576
C8,-1.189,-0.691,-0.303,-0.879,4.591,-6.525
C9,-2.319,-0.126,0.454,-1.699,0.691,1.623
O10,-3.028,1.009,-0.176,0.934,-2.005,0.735
C11,-3.372,-1.156,0.615,-3.444,-1.704,4.566
O12,-3.998,-1.567,-0.532,0.481,-2.601,0.391
H13,4.659,0.655,0.837,1.428,-0.519,-0.453
H14,3.839,0.790,2.521,0.045,-0.089,-2.659
H15,3.780,2.126,1.249,-0.313,-2.331,-0.191
H16,3.234,0.361,-1.217,4.756,-0.833,-2.481
H17,2.163,1.654,-0.837,-1.313,7.835,0.021
H18,0.972,0.198,-2.406,0.663,-1.361,1.704
H19,1.272,-1.250,-1.144,0.626,1.792,-0.359
H20,-0.691,-1.413,0.103,2.695,-4.283,3.169
H21,-1.491,-1.192,-1.356,0.262,1.353,2.113
H22,-2.008,0.120,1.519,-0.087,0.140,-1.308
H23,-2.307,1.616,-0.262,0.571,1.054,-0.325
H24,-4.317,-0.757,1.418,2.806,-0.577,-1.984
H25,-3.055,-2.131,1.158,0.081,1.756,-0.882
H26,-4.112,-0.812,-1.024,-0.683,2.676,-1.995

NC[C@@H](CO)CBr

Energy above the relaxed shape: 0.309 eV

atom,x (Å),y (Å),z (Å),Fx (eV/Å),Fy (eV/Å),Fz (eV/Å)
N1,-0.655,-1.582,0.485,0.043,0.158,1.176
C2,0.415,-1.086,-0.345,-1.717,-1.301,-4.825
C3,0.509,0.405,-0.413,0.246,0.611,0.764
C4,-0.756,1.082,-0.950,-0.029,-0.145,-0.004
O5,-1.882,0.895,-0.119,0.002,0.003,0.014
C6,0.806,0.956,0.969,0.054,0.427,0.055
Br7,2.413,0.179,1.759,0.013,0.030,0.020
H8,-0.291,-1.583,1.431,-0.367,-0.123,0.261
H9,-0.898,-2.542,0.279,0.163,0.063,-0.149
H10,0.085,-1.410,-1.452,0.735,0.617,2.026
H11,1.359,-1.567,-0.247,0.851,-0.238,0.594
H12,1.334,0.677,-1.079,-0.014,-0.112,0.014
H13,-0.944,0.703,-1.961,-0.002,-0.015,0.002
H14,-0.596,2.158,-1.026,0.031,-0.023,0.010
H15,-1.859,-0.033,0.160,-0.008,0.012,-0.019
H16,0.986,2.025,0.940,0.010,0.034,0.063
H17,0.004,0.752,1.669,-0.011,0.002,-0.004

N#C[C@@](O)(CCC(=O)O)c1ccco1

Energy above the relaxed shape: 0.478 eV

atom,x (Å),y (Å),z (Å),Fx (eV/Å),Fy (eV/Å),Fz (eV/Å)
N1,2.165,0.758,-1.849,-1.421,-0.512,1.756
C2,1.451,0.480,-0.954,1.499,0.463,-1.765
C3,0.506,0.143,0.128,-0.426,-0.442,1.784
O4,0.679,0.999,1.259,-0.018,-0.238,-0.900
C5,-0.937,0.127,-0.407,-0.072,-0.974,-1.794
C6,-1.341,1.222,-1.393,2.545,1.169,0.680
C7,-1.395,2.643,-0.811,0.858,-1.928,2.306
O8,-0.957,2.989,0.294,-0.553,-0.389,-1.688
O9,-1.994,3.432,-1.632,-0.914,2.864,-0.490
C10,0.796,-1.226,0.720,-0.030,1.119,-2.412
C11,1.169,-1.626,1.914,0.722,-0.483,2.832
C12,1.360,-3.064,1.793,0.166,1.307,2.092
C13,1.093,-3.383,0.551,-0.190,-0.695,-2.301
O14,0.770,-2.255,-0.165,-0.254,-0.650,-0.284
H15,0.160,1.784,1.048,-0.108,0.454,0.146
H16,-1.645,0.087,0.403,0.012,-0.072,0.534
H17,-1.039,-0.842,-0.996,0.102,1.068,0.807
H18,-2.232,0.976,-1.882,-1.460,-0.153,-0.549
H19,-0.577,1.319,-2.199,-0.400,-0.231,0.401
H20,-2.026,4.345,-1.225,0.106,-1.266,-0.570
H21,1.321,-1.014,2.829,-0.229,-0.576,-1.078
H22,1.635,-3.701,2.594,0.182,-0.486,0.341
H23,1.127,-4.332,0.011,-0.118,0.652,0.154

C#CCCOC(=N)CC(C)=O

Energy above the relaxed shape: 4.827 eV

atom,x (Å),y (Å),z (Å),Fx (eV/Å),Fy (eV/Å),Fz (eV/Å)
C1,-3.035,0.158,0.757,-3.069,3.161,4.428
C2,-2.467,-0.328,-0.123,3.155,-4.085,-3.484
C3,-1.752,-1.148,-1.099,-2.515,6.183,-2.642
C4,-1.005,0.035,-1.969,8.929,-13.057,6.303
O5,0.012,0.530,-1.062,0.081,2.239,0.604
C6,1.172,-0.073,-0.686,-1.861,-4.242,-4.243
N7,1.276,-1.397,-1.137,-0.365,5.378,2.010
C8,2.130,0.872,-0.003,-0.447,-9.002,4.707
C9,1.514,1.163,1.537,-1.155,-8.519,-5.694
C10,0.598,0.084,2.215,-0.595,6.840,1.123
O11,1.647,2.247,1.729,0.644,9.803,4.373
H12,-3.550,0.738,1.474,-0.103,-0.006,0.181
H13,-1.096,-1.835,-0.779,2.249,-2.219,1.218
H14,-2.514,-1.502,-1.755,-0.369,-0.941,-0.528
H15,-1.516,0.683,-2.286,-7.327,9.534,-3.813
H16,-0.493,-0.519,-2.736,0.307,0.061,-0.632
H17,2.234,-1.543,-0.932,1.357,-1.066,0.273
H18,3.022,0.086,0.307,-1.522,2.287,-1.146
H19,2.387,1.659,-0.546,1.030,3.548,-1.780
H20,-0.310,0.171,1.677,-0.771,-0.649,-0.994
H21,0.304,0.592,3.183,0.728,-1.077,-0.605
H22,1.042,-0.793,2.270,1.617,-4.169,0.342

C=CCCC(=O)CNC(C)=O

Energy above the relaxed shape: 0.431 eV

atom,x (Å),y (Å),z (Å),Fx (eV/Å),Fy (eV/Å),Fz (eV/Å)
C1,1.032,-3.480,-2.434,-0.322,1.394,2.191
C2,0.886,-2.771,-1.266,0.735,-1.095,-1.572
C3,-0.335,-2.833,-0.389,0.568,1.134,-1.023
C4,-1.061,-1.471,-0.377,1.771,0.048,-0.149
C5,-0.214,-0.377,0.335,-1.693,-1.914,-0.860
O6,0.697,-0.628,1.064,1.254,-0.459,0.723
C7,-0.713,0.968,0.150,-0.337,2.420,-1.061
N8,0.027,1.890,0.954,-0.483,1.963,0.329
C9,-0.269,3.277,0.987,2.588,-3.130,0.253
C10,0.665,4.098,1.846,-1.485,0.001,0.210
O11,-1.108,3.715,0.275,-1.874,1.172,-1.007
H12,1.948,-3.394,-2.990,0.013,-0.106,-0.234
H13,0.226,-4.102,-2.770,-0.089,-0.287,-0.295
H14,1.739,-2.161,-0.959,-0.371,-0.046,0.107
H15,-0.979,-3.570,-0.813,-0.624,-0.580,-0.136
H16,-0.049,-3.135,0.602,0.000,0.015,0.526
H17,-1.973,-1.585,0.155,-0.939,0.170,0.548
H18,-1.296,-1.119,-1.395,0.065,-0.232,0.318
H19,-0.682,1.277,-0.927,0.143,-0.383,0.619
H20,-1.777,1.006,0.371,-0.240,-0.110,0.199
H21,0.762,1.505,1.507,0.248,-0.140,0.252
H22,1.397,3.500,2.355,0.185,-0.161,0.367
H23,1.146,4.816,1.216,0.246,0.415,-0.313
H24,-0.015,4.630,2.532,0.639,-0.089,0.014

C#CC[C@@H]1CC[C@H]1OC(F)(F)F

Energy above the relaxed shape: 11.699 eV

atom,x (Å),y (Å),z (Å),Fx (eV/Å),Fy (eV/Å),Fz (eV/Å)
C1,-0.107,3.030,-0.151,1.118,-1.813,-2.717
C2,0.590,2.066,-0.701,-5.216,7.611,2.704
C3,1.183,0.941,-1.264,-0.540,-3.050,10.658
C4,0.381,-0.367,-0.829,-2.378,7.380,-3.788
C5,-1.125,-0.426,-1.527,5.267,3.237,-13.106
C6,-1.381,-1.095,-0.438,-21.889,-15.827,-2.063
C7,-0.570,-0.561,0.246,16.516,9.639,18.294
O8,0.013,-1.522,1.412,1.450,1.687,-0.108
C9,0.942,-0.848,2.456,-6.505,1.847,-10.457
F10,0.210,-0.066,3.050,-4.199,6.026,3.188
F11,1.209,-1.681,3.203,5.076,-9.621,7.002
F12,1.871,-0.195,1.889,3.059,0.883,-1.327
H13,-0.866,4.023,-0.027,2.781,-3.534,-0.255
H14,1.805,1.031,-1.971,3.386,0.260,-6.643
H15,2.226,0.902,-0.452,-2.304,-0.209,-1.466
H16,0.945,-1.131,-0.890,3.635,-5.708,-1.222
H17,-1.459,0.635,-1.730,0.103,-1.377,0.636
H18,-0.974,-1.002,-2.683,-1.078,1.585,3.292
H19,-1.305,-2.385,-0.497,0.093,3.683,0.091
H20,-2.556,-0.920,-0.029,2.417,-1.037,-0.844
H21,-0.669,0.413,0.918,-0.794,-1.660,-1.870

C#C[C@@H]1C[C@H]1/C=C/OC(F)(F)F

Energy above the relaxed shape: 0.606 eV

atom,x (Å),y (Å),z (Å),Fx (eV/Å),Fy (eV/Å),Fz (eV/Å)
C1,1.615,0.364,4.173,0.043,0.004,0.055
C2,1.007,0.396,3.133,-0.199,0.027,0.095
C3,0.291,0.413,1.886,0.672,-1.089,-0.313
C4,-0.448,-0.826,1.433,1.411,-0.143,0.144
C5,0.902,-0.501,0.749,-8.190,5.530,-2.348
C6,0.776,0.158,-0.637,0.904,-0.864,1.039
C7,-0.190,-0.098,-1.507,-0.001,-0.130,0.167
O8,-0.142,0.474,-2.771,-0.014,0.092,0.049
C9,-1.250,0.320,-3.518,-0.020,0.003,0.023
F10,-1.052,0.923,-4.672,0.000,-0.001,-0.006
F11,-2.329,0.849,-2.936,-0.009,0.000,-0.006
F12,-1.528,-0.965,-3.750,0.001,0.014,-0.003
H13,2.148,0.344,5.091,0.009,-0.002,-0.001
H14,-0.163,1.357,1.618,0.228,-0.042,-0.240
H15,-0.398,-1.686,2.081,-0.192,0.043,0.191
H16,-1.395,-0.668,0.943,0.165,-0.056,-0.270
H17,1.688,-0.996,0.963,5.222,-3.376,1.511
H18,1.586,0.814,-0.934,-0.046,0.031,-0.061
H19,-1.027,-0.754,-1.320,0.015,-0.042,-0.026